## Geometry (computed, isolated molecules, Å, at the energy minimum)

24
C9H11ClN2O
O 0.2042 -0.2045 2.3587
C 2.6495 -2.7137 0.0537
H -1.9890 3.4652 -1.5192
H -1.0678 1.8372 2.2111
N -2.0588 2.6489 -0.9293
Cl -3.1145 0.9447 1.4885
H -0.6744 3.4604 0.3925
H -3.0271 2.3546 -0.9328
H -0.3888 -0.8981 -1.4929
H 2.8288 -3.6815 -1.8555
H 2.1956 -1.6000 1.8448
C -1.6451 2.9650 0.4337
C 0.8491 -1.1224 0.2630
C 1.9343 -1.8009 0.8160
C 1.1853 -2.3039 -1.8144
H -2.3398 3.6075 0.9779
N -0.6207 0.7937 0.5060
H -0.7082 0.8189 -0.4963
C 0.4739 -1.3817 -1.0551
C 0.1210 -0.1607 1.1454
C 2.2760 -2.9662 -1.2633
C -1.4594 1.6787 1.2129
H 3.4933 -3.2323 0.4857
H 0.8825 -2.5088 -2.8313

Structure: NC[C@@H](Cl)NC(=O)c1ccccc1

27
C10H11F3N2O
H -0.6347 0.7264 0.2843
C 0.7668 -1.4332 0.5473
H -2.1564 3.0374 -0.1723
C 1.9244 -2.1873 0.7325
C -1.4744 1.2580 -2.5068
C 0.9831 -3.1549 2.7265
N -1.2060 2.9181 0.1497
C 2.0349 -3.0397 1.8225
H -0.4580 3.6165 -1.7457
O 1.4614 -0.6837 -1.5988
H 0.7296 3.0367 -0.5808
C -0.2885 -1.5553 1.4509
C 0.7178 -0.5326 -0.6453
H 1.0662 -3.8232 3.5719
C -0.2714 2.8673 -0.9733
F -1.4846 2.1487 -3.5078
C -0.1795 -2.4163 2.5371
N -0.2105 0.4675 -0.5925
H 2.7210 -2.0918 0.0093
F -2.6342 1.4043 -1.8423
H -0.9897 3.6989 0.7515
H -1.0039 -2.5159 3.2284
H -1.2089 -1.0082 1.3003
F -1.4781 0.0434 -3.0445
H 0.6036 1.3595 -2.2567
C -0.2664 1.4772 -1.6103
H 2.9365 -3.6179 1.9648

Structure: NC[C@@H](NC(=O)c1ccccc1)C(F)(F)F

31
C12H16N2O
H -0.0152 -3.6756 -3.0035
H -2.4386 2.5940 0.9331
H 0.9272 -0.2158 0.7022
C -0.7661 -1.6066 -2.6514
C -0.2646 -1.7358 -0.1168
H 1.6925 1.6670 0.3470
H 2.2514 -2.8160 1.7633
C 0.4101 -2.6766 0.8734
C -0.8821 0.6223 0.1809
C -1.4037 2.8987 0.9906
H 1.2172 -1.9004 -1.7342
C -0.4230 1.9780 0.6259
H -1.8121 4.8791 1.6981
H 2.3174 3.9228 1.0882
O -2.0203 0.4420 -0.2314
H 0.5730 5.5369 1.7724
H 0.1877 -3.7075 0.5835
C 0.1570 -2.0060 -1.5395
N 0.0282 -0.3727 0.2792
H -0.0139 -2.5048 1.8624
H -1.6939 -1.1362 -2.3622
C 0.9194 2.3539 0.6641
H -1.3468 -1.8623 -0.0521
N 1.8446 -2.3842 0.9458
C 0.2946 4.5429 1.4522
C -0.5771 -3.0621 -2.3162
H -0.3265 -1.2414 -3.5665
C -1.0464 4.1729 1.4097
H -1.3912 -3.5680 -1.8168
C 1.2760 3.6343 1.0732
H 2.3251 -2.7730 0.1453

Structure: NC[C@@H](NC(=O)c1ccccc1)C1CC1

19
C8H7Br2NO
C -1.3233 -1.2772 0.1374
C 0.1123 -2.7812 1.3520
H 0.2887 -3.7494 1.7986
C -0.3402 -0.2906 0.1982
Br 0.3584 2.8189 -3.4010
C 0.2713 3.0015 -1.4545
O -1.7814 1.4154 -0.6239
C -1.0939 -2.5214 0.7075
Br 1.5892 4.2927 -0.8720
C 0.8648 -0.5493 0.8517
C -0.6489 1.0225 -0.4343
H -2.2549 -1.0488 -0.3593
H 1.3528 1.3412 -0.8463
C 1.0879 -1.7939 1.4293
H -1.8538 -3.2874 0.6521
H 1.6171 0.2221 0.9473
H -0.7138 3.3924 -1.2402
N 0.4502 1.7807 -0.7871
H 2.0174 -1.9882 1.9445

Structure: O=C(NC(Br)Br)c1ccccc1